Effects of one substituent (computed, gas phase, 298.15 K, ±0.02 eV):

Bond dissociation enthalpy

| substituent | molecule | product | bond dissociation enthalpy (eV) |
| --- | --- | --- | --- |
| dimethylphosphino | CP(C)C(=N)CCl | CP(C)C(=[N])CCl + [H] | 3.784 |
| ethyl | CCC(=N)CCl | CCC(=[N])CCl + [H] | 3.961 |
| H | N=CCCl | [N]=CCCl + [H] | 3.967 |
| vinyl | C=CC(=N)CCl | C=CC(=[N])CCl + [H] | 4.051 |
| phenyl | N=C(CCl)c1ccccc1 | [N]=C(CCl)c1ccccc1 + [H] | 4.051 |
| ethynyl | C#CC(=N)CCl | C#CC(=[N])CCl + [H] | 4.099 |
| carboxy | N=C(CCl)C(=O)O | [N]=C(CCl)C(=O)O + [H] | 4.231 |
| methoxy | COC(=N)CCl | COC(=[N])CCl + [H] | 4.376 |
| hydroxy | N=C(O)CCl | [N]=C(O)CCl + [H] | 4.448 |

| substituent | molecule | product | bond dissociation enthalpy (eV) |
| --- | --- | --- | --- |
| aminomethyl | NCc1cccc(NC(=O)CC(N)=O)c1 | NCc1cccc(NC(=O)[CH]C(N)=O)c1 + [H] | 3.993 |
| ethyl | CCc1cccc(NC(=O)CC(N)=O)c1 | CCc1cccc(NC(=O)[CH]C(N)=O)c1 + [H] | 4.001 |
| vinyl | C=Cc1cccc(NC(=O)CC(N)=O)c1 | C=Cc1cccc(NC(=O)[CH]C(N)=O)c1 + [H] | 4.003 |
| hydroxy | NC(=O)CC(=O)Nc1cccc(O)c1 | NC(=O)[CH]C(=O)Nc1cccc(O)c1 + [H] | 4.003 |
| H | NC(=O)CC(=O)Nc1ccccc1 | NC(=O)[CH]C(=O)Nc1ccccc1 + [H] | 4.004 |
| mercapto | NC(=O)CC(=O)Nc1cccc(S)c1 | NC(=O)[CH]C(=O)Nc1cccc(S)c1 + [H] | 4.005 |
| tert-butyl | CC(C)(C)c1cccc(NC(=O)CC(N)=O)c1 | CC(C)(C)c1cccc(NC(=O)[CH]C(N)=O)c1 + [H] | 4.006 |
| ethynyl | C#Cc1cccc(NC(=O)CC(N)=O)c1 | C#Cc1cccc(NC(=O)[CH]C(N)=O)c1 + [H] | 4.006 |
| acetoxy | CC(=O)Oc1cccc(NC(=O)CC(N)=O)c1 | CC(=O)Oc1cccc(NC(=O)[CH]C(N)=O)c1 + [H] | 4.007 |
| carboxy | NC(=O)CC(=O)Nc1cccc(C(=O)O)c1 | NC(=O)[CH]C(=O)Nc1cccc(C(=O)O)c1 + [H] | 4.008 |
| nitro | NC(=O)CC(=O)Nc1cccc([N+](=O)[O-])c1 | NC(=O)[CH]C(=O)Nc1cccc([N+](=O)[O-])c1 + [H] | 4.015 |
| formyl | NC(=O)CC(=O)Nc1cccc(C=O)c1 | NC(=O)[CH]C(=O)Nc1cccc(C=O)c1 + [H] | 4.020 |

Deprotonation enthalpy

| substituent | molecule | product | deprotonation enthalpy (eV) |
| --- | --- | --- | --- |
| nitro | O=[N+]([O-])CCCCCC1CC1 | O=[N+]([O-])[CH-]CCCCC1CC1 | 15.257 |
| formyl | O=CCCCCCC1CC1 | O=C[CH-]CCCCC1CC1 | 15.669 |
| acetyl | CC(=O)CCCCCC1CC1 | CC(=O)[CH-]CCCCC1CC1 | 15.761 |
| carboxy | O=C(O)CCCCCC1CC1 | O=C(O)[CH-]CCCCC1CC1 | 15.901 |
| methylsulfonyl | CS(=O)(=O)CCCCCC1CC1 | CS(=O)(=O)[CH-]CCCCC1CC1 | 15.953 |
| methoxycarbonyl | COC(=O)CCCCCC1CC1 | COC(=O)[CH-]CCCCC1CC1 | 16.023 |
| cyano | N#CCCCCCC1CC1 | N#C[CH-]CCCCC1CC1 | 16.168 |
| carbamoyl | NC(=O)CCCCCC1CC1 | NC(=O)[CH-]CCCCC1CC1 | 16.239 |